# Proton affinities (computed, gas phase, 298.15 K, from a machine-learned potential, ±0.6 kcal/mol)

## C#Cc1cc2cccc(NC(C)=O)c2[nH]1

ion formed	atom	proton affinity (kcal/mol)
C#Cc1cc2cccc(NC(C)=[OH+])c2[nH]1	O	212.7

## C#Cc1cc2cccc(O)c2[nH]1

ion formed	atom	proton affinity (kcal/mol)
C#Cc1cc2cccc([OH2+])c2[nH]1	O	177.3

## C#Cc1cc2cccc(OC(C)=O)c2[nH]1

ion formed	atom	proton affinity (kcal/mol)
C#Cc1cc2cccc(OC(C)=[OH+])c2[nH]1	O	201.6
C#Cc1cc2cccc([OH+]C(C)=O)c2[nH]1	O	182.6

## C#Cc1cc2cccc(OC)c2[nH]1

ion formed	atom	proton affinity (kcal/mol)
C#Cc1cc2cccc([OH+]C)c2[nH]1	O	186.5